Computed electron affinities of radicals (isolated molecules, 298.15 K, machine-learned potential, ±2 kJ/mol)

radical: anion; electron affinity (kJ/mol)
- C=C(C)[C](C=O)CN: C=C(C)[C-](C=O)CN; 203
- C=C(C)C(C=O)C[NH]: C=C(C)C(C=O)C[NH-]; 125
- [CH2]C(=O)C1C=CCCC1[N+](=O)[O-]: [CH2-]C(=O)C1C=CCCC1[N+](=O)[O-]; 233
- CC(=O)[C]1C=CCCC1[N+](=O)[O-]: CC(=O)[C-]1C=CCCC1[N+](=O)[O-]; 217
- CCc1cccc(C(=O)[CH]O)c1: CCc1cccc(C(=O)[CH-]O)c1; 167
- CCc1cccc(C(=O)C[O])c1: CCc1cccc(C(=O)C[O-])c1; 238
- CC[N]OC(C)=O: CC[N-]OC(C)=O; 123
- [CH2]C(=O)ONCC: [CH2-]C(=O)ONCC; 195
- [CH2]C(=O)Oc1cc2ccc(OC)cc2o1: [CH2-]C(=O)Oc1cc2ccc(OC)cc2o1; 237
- [NH]C(C=O)c1nnoc1[N+](=O)[O-]: [NH-]C(C=O)c1nnoc1[N+](=O)[O-]; 236
- N[C](C=O)c1nnoc1[N+](=O)[O-]: N[C-](C=O)c1nnoc1[N+](=O)[O-]; 271
- COC(=O)[CH]NC(=O)CC(C)C: COC(=O)[CH-]NC(=O)CC(C)C; 160
- COC(=O)C[N]C(=O)CC(C)C: COC(=O)C[N-]C(=O)CC(C)C; 283
- COC(=O)CNC(=O)[CH]C(C)C: COC(=O)CNC(=O)[CH-]C(C)C; 156
- O=C1[C](O)CCC1CO: O=C1[C-](O)CCC1CO; 173
- [O]C1CCC(CO)C1=O: O=C1C([O-])CCC1CO; 251
- O=C1[C](CO)CCC1O: O=C1[C-](CO)CCC1O; 228
- [O]CC1CCC(O)C1=O: O=C1C(O)CCC1C[O-]; 242
- [CH2]C(=O)NCC(=O)CC1CC1: [CH2-]C(=O)NCC(=O)CC1CC1; 180
- CC(=O)[N]CC(=O)CC1CC1: CC(=O)[N-]CC(=O)CC1CC1; 300
- CC(=O)N[CH]C(=O)CC1CC1: CC(=O)N[CH-]C(=O)CC1CC1; 184
- CC(=O)NCC(=O)[CH]C1CC1: CC(=O)NCC(=O)[CH-]C1CC1; 205
- [CH2]C(=O)c1cc(-c2ccccc2)c(O)o1: [CH2-]C(=O)c1cc(-c2ccccc2)c(O)o1; 212
- CC(=O)c1cc(-c2ccccc2)c([O])o1: CC(=O)c1cc(-c2ccccc2)c([O-])o1; 259
- [CH2]C(=O)NC1CCNCC1: [CH2-]C(=O)NC1CCNCC1; 152
- CC(=O)[N]C1CCNCC1: CC(=O)[N-]C1CCNCC1; 265
- CC(=O)NC1CC[N]CC1: CC(=O)NC1CC[N-]CC1; 110